# Calculated bonds broken and formed (gas phase, 298.15 K, bond dissociation enthalpies in kJ/mol, ±2 kJ/mol)

Nc1cnccc1C=O + BrBr → O=CBr + Nc1cnccc1Br
Broken: C-C in Nc1cnccc1C=O 426.4, Br-Br in BrBr 192.5
Formed: C-Br in O=CBr 283.1, C-Br in Nc1cnccc1Br 347.4
ΔH = 618.9 - 630.5 = -11.6 kJ/mol